Bond dissociation enthalpy by substituent, calculated (gas phase, 298.15 K, ±0.6 kcal/mol)

substituent: molecule, product, bond dissociation enthalpy (kcal/mol)
dimethylamino: CN(C)c1ccc2ccc(S)nc2c1, CN(C)c1c[c]c2ccc(S)nc2c1 + [H], 112.6
isopropyl: CC(C)c1ccc2ccc(S)nc2c1, CC(C)c1c[c]c2ccc(S)nc2c1 + [H], 112.7
aminomethyl: NCc1ccc2ccc(S)nc2c1, NCc1c[c]c2ccc(S)nc2c1 + [H], 112.7
ethyl: CCc1ccc2ccc(S)nc2c1, CCc1c[c]c2ccc(S)nc2c1 + [H], 112.8
benzyl: Sc1ccc2ccc(Cc3ccccc3)cc2n1, Sc1ccc2[c]cc(Cc3ccccc3)cc2n1 + [H], 112.8
hydroxymethyl: OCc1ccc2ccc(S)nc2c1, OCc1c[c]c2ccc(S)nc2c1 + [H], 112.8
phenyl: Sc1ccc2ccc(-c3ccccc3)cc2n1, Sc1ccc2[c]cc(-c3ccccc3)cc2n1 + [H], 112.9
acetyl: CC(=O)c1ccc2ccc(S)nc2c1, CC(=O)c1c[c]c2ccc(S)nc2c1 + [H], 112.9
methylthio: CSc1ccc2ccc(S)nc2c1, CSc1c[c]c2ccc(S)nc2c1 + [H], 112.9
acetamido: CC(=O)Nc1ccc2ccc(S)nc2c1, CC(=O)Nc1c[c]c2ccc(S)nc2c1 + [H], 113.0
formyl: O=Cc1ccc2ccc(S)nc2c1, O=Cc1c[c]c2ccc(S)nc2c1 + [H], 113.0
ethynyl: C#Cc1ccc2ccc(S)nc2c1, C#Cc1c[c]c2ccc(S)nc2c1 + [H], 113.1
chloro: Sc1ccc2ccc(Cl)cc2n1, Sc1ccc2[c]cc(Cl)cc2n1 + [H], 113.2
methoxycarbonyl: COC(=O)c1ccc2ccc(S)nc2c1, COC(=O)c1c[c]c2ccc(S)nc2c1 + [H], 113.2
methylsulfonyl: CS(=O)(=O)c1ccc2ccc(S)nc2c1, CS(=O)(=O)c1c[c]c2ccc(S)nc2c1 + [H], 113.3
carboxy: O=C(O)c1ccc2ccc(S)nc2c1, O=C(O)c1c[c]c2ccc(S)nc2c1 + [H], 113.3
fluoro: Fc1ccc2ccc(S)nc2c1, Fc1c[c]c2ccc(S)nc2c1 + [H], 113.4
trifluoromethyl: FC(F)(F)c1ccc2ccc(S)nc2c1, FC(F)(F)c1c[c]c2ccc(S)nc2c1 + [H], 113.5
cyano: N#Cc1ccc2ccc(S)nc2c1, N#Cc1c[c]c2ccc(S)nc2c1 + [H], 113.5
nitro: O=[N+]([O-])c1ccc2ccc(S)nc2c1, O=[N+]([O-])c1c[c]c2ccc(S)nc2c1 + [H], 113.6